Vibrations (calculated, gas phase, harmonic)

C#CC[C@@H](C=O)/C=C/C=C, C9H10O

Frequencies (harmonic, cm-1): 31, 62, 77, 123, 148, 162, 185, 234, 321, 336, 382, 396, 511, 530, 647, 652, 657, 688, 854, 873, 892, 928, 955, 973, 980, 1025, 1031, 1087, 1144, 1170, 1227, 1266, 1295, 1315, 1330, 1339, 1371, 1412, 1459, 1477, 1650, 1705, 1776, 2179, 2937, 3034, 3060, 3103, 3135, 3144, 3150, 3162, 3247, 3464
Zero-point energy: 100.5 kcal/mol
Entropy at 298.15 K (vibrations below 60 cm^-1 counted as 60): 439.6 J/(mol K)
Rotational constants (GHz): 1.547, 0.796, 0.550

C#CC[C@@H](C=O)/C=C\C=C, C9H10O

Frequencies (harmonic, cm-1): 7, 66, 84, 113, 127, 164, 227, 241, 329, 345, 360, 425, 510, 626, 646, 652, 674, 698, 809, 829, 889, 933, 940, 979, 984, 1023, 1027, 1062, 1123, 1166, 1225, 1269, 1286, 1307, 1338, 1370, 1400, 1412, 1471, 1482, 1640, 1699, 1776, 2179, 2936, 3057, 3064, 3104, 3143, 3149, 3163, 3178, 3246, 3464
Zero-point energy: 100.7 kcal/mol
Entropy at 298.15 K (vibrations below 60 cm^-1 counted as 60): 436.6 J/(mol K)
Rotational constants (GHz): 1.489, 0.911, 0.618

CC(=O)N[C@@H](O)[C@@H]1OCC[C@@H]1S/C=C\c1cnccn1, C13H17N3O3S

Frequencies (harmonic, cm-1): 14, 33, 50, 52, 70, 89, 91, 101, 113, 135, 151, 170, 188, 196, 234, 247, 291, 341, 375, 379, 420, 426, 446, 521, 533, 547, 600, 613, 622, 635, 684, 686, 698, 718, 739, 773, 783, 810, 818, 862, 881, 890, 933, 949, 958, 976, 990, 995, 1013, 1028, 1047, 1059, 1065, 1075, 1095, 1126, 1141, 1172, 1178, 1202, 1208, 1222, 1223, 1254, 1262, 1265, 1285, 1306, 1323, 1339, 1350, 1388, 1394, 1397, 1406, 1420, 1438, 1459, 1479, 1497, 1499, 1500, 1537, 1567, 1574, 1616, 1638, 1711, 2979, 3033, 3052, 3055, 3072, 3100, 3115, 3132, 3138, 3145, 3175, 3179, 3192, 3196, 3197, 3632, 3678
Zero-point energy: 186.8 kcal/mol
Entropy at 298.15 K (vibrations below 60 cm^-1 counted as 60): 604.3 J/(mol K)
Rotational constants (GHz): 0.484, 0.233, 0.189

CC(=O)N[C@@H](O)[C@@H]1OCC[C@H]1S/C=C\c1cnccn1, C13H17N3O3S

Frequencies (harmonic, cm-1): 12, 22, 27, 38, 40, 66, 72, 101, 106, 136, 157, 163, 174, 204, 247, 258, 275, 316, 375, 385, 426, 437, 517, 532, 538, 547, 569, 614, 620, 637, 674, 692, 702, 718, 742, 777, 782, 786, 860, 875, 889, 902, 949, 950, 956, 960, 990, 995, 1005, 1022, 1029, 1063, 1074, 1075, 1094, 1116, 1143, 1159, 1176, 1202, 1213, 1217, 1227, 1243, 1256, 1265, 1278, 1296, 1330, 1339, 1353, 1372, 1390, 1399, 1406, 1415, 1439, 1446, 1483, 1485, 1496, 1499, 1528, 1543, 1574, 1617, 1637, 1731, 3031, 3042, 3052, 3061, 3077, 3107, 3121, 3138, 3144, 3156, 3159, 3175, 3188, 3192, 3196, 3610, 3753
Zero-point energy: 186.8 kcal/mol
Entropy at 298.15 K (vibrations below 60 cm^-1 counted as 60): 612.7 J/(mol K)
Rotational constants (GHz): 0.977, 0.106, 0.104

Nc1cccnc1C(=O)Nc1nncc2c1CCCCC2, C15H17N5O

Frequencies (harmonic, cm-1): 30, 37, 47, 92, 103, 118, 145, 158, 194, 228, 250, 252, 305, 317, 337, 362, 382, 387, 407, 444, 464, 478, 503, 509, 550, 574, 580, 606, 626, 640, 668, 698, 710, 716, 788, 808, 811, 814, 820, 840, 860, 884, 916, 927, 929, 936, 970, 984, 990, 1021, 1063, 1068, 1088, 1095, 1117, 1122, 1149, 1163, 1170, 1196, 1223, 1247, 1250, 1262, 1275, 1292, 1300, 1317, 1333, 1359, 1372, 1377, 1383, 1389, 1401, 1406, 1470, 1480, 1483, 1488, 1489, 1497, 1498, 1501, 1535, 1599, 1603, 1615, 1624, 1655, 1726, 3016, 3025, 3026, 3030, 3043, 3068, 3074, 3079, 3084, 3143, 3175, 3178, 3188, 3210, 3533, 3544, 3694
Zero-point energy: 195.9 kcal/mol
Entropy at 298.15 K (vibrations below 60 cm^-1 counted as 60): 554.6 J/(mol K)
Rotational constants (GHz): 0.684, 0.165, 0.147

C=C[C@@H](N)C(=O)NC, C5H10N2O

Frequencies (harmonic, cm-1): 33, 58, 105, 153, 194, 269, 297, 337, 351, 480, 510, 607, 624, 651, 803, 873, 884, 933, 980, 1026, 1036, 1107, 1151, 1159, 1190, 1230, 1262, 1286, 1312, 1404, 1450, 1454, 1495, 1520, 1572, 1663, 1690, 1743, 3032, 3046, 3120, 3149, 3156, 3192, 3240, 3500, 3591, 3618
Zero-point energy: 96.5 kcal/mol
Entropy at 298.15 K (vibrations below 60 cm^-1 counted as 60): 397.5 J/(mol K)
Rotational constants (GHz): 4.015, 1.275, 1.052